## Reaction enthalpies from bond strengths, calculated (isolated molecules, 298.15 K, bond dissociation enthalpies in kJ/mol, ±2 kJ/mol)

FN1CCN(C(F)(F)F)CC1 + C → CC(F)(F)F + FN1CCNCC1; broken C-N in FN1CCN(C(F)(F)F)CC1 403.1, C-H in C 438.0; formed C-C in CC(F)(F)F 430.4, N-H in FN1CCNCC1 390.1; ΔH 841.1 - 820.5 = 20.6 kJ/mol

C=CC(SC=CC(C)(C)C)C(=C)C + Br → CC(C)(C)Br + C=CSC(C=C)C(=C)C; broken C-C in C=CC(SC=CC(C)(C)C)C(=C)C 412.1, Br-H in Br 364.7; formed C-Br in CC(C)(C)Br 297.3, C-H in C=CSC(C=C)C(=C)C 465.0; ΔH 776.8 - 762.3 = 14.5 kJ/mol